Isomers (calculated, isolated molecules, 298.15 K)

**C10H8F3NO (±0.2 kcal/mol)**

isomer,ΔH relative to the lowest isomer listed (kcal/mol)
FC(F)(F)O/C=C/C=N/c1ccccc1,0.0
FC(F)(F)O/C=C\C=N\c1ccccc1,1.9
FC(F)(F)O/C=C/C=N\c1ccccc1,2.4
FC(F)(F)O/C=C\C=N/c1ccccc1,2.9

**C4H6FNO2 (±0.18 kcal/mol)**

isomer,ΔH relative to the lowest isomer listed (kcal/mol)
O=C1N[C@@H](CF)[C@H]1O,0.0
O=C1N[C@@H](CF)[C@@H]1O,0.2

**C9H12ClF2N5O2S (±0.3 kcal/mol)**

isomer,ΔH relative to the lowest isomer listed (kcal/mol)
N[C@@H](Cl)n1cnc(NC(=O)N(C(F)F)[C@H]2CCS2)c1O,0.0
N[C@@H](Cl)n1cnc(NC(=O)N(C(F)F)[C@@H]2CCS2)c1O,1.4

**C11H8F3N (±0.2 kcal/mol)**

isomer,ΔH relative to the lowest isomer listed (kcal/mol)
N#Cc1cccc(/C=C/CC(F)(F)F)c1,0.0
N#Cc1cccc(/C=C\CC(F)(F)F)c1,1.6

**C17H29N3OS (±0.3 kcal/mol)**

isomer,ΔH relative to the lowest isomer listed (kcal/mol)
CCO[C@@]1(C#N)CC[C@@H]2NCC[C@@H]2[C@@H]1N(C)[C@@H]1CCCSC1,0.0
CCO[C@@]1(C#N)CC[C@@H]2NCC[C@H]2[C@H]1N(C)[C@@H]1CCCSC1,2.1
CCO[C@@]1(C#N)CC[C@@H]2NCC[C@@H]2[C@H]1N(C)[C@H]1CCCSC1,3.9

**C6H11BO5S (±0.6 kcal/mol)**

isomer,ΔH relative to the lowest isomer listed (kcal/mol)
O=C(O)[C@@H]1OCCCS[C@H]1B(O)O,0.0
CS(=O)(=O)[C@@H]1CC[C@H](B(O)O)C1=O,1.9
C=C[C@@H](OC(=O)C[S@](C)=O)B(O)O,24.6